Calculated positions (Å) and forces (eV/Å, ±0.009), distorted molecules. Atoms in the order of the SMILES, hydrogens last

## C[S@](=O)[C@@H](O)C(=O)CCC(=O)O

Energy above the relaxed shape: 0.441 eV

atom x y z Fx Fy Fz
C1 -1.281 -0.073 -2.427 0.000 0.022 -0.013
S2 -1.511 1.093 -1.091 -0.100 -0.012 -0.018
O3 -2.000 2.379 -1.669 0.046 -0.047 0.027
C4 0.288 1.498 -0.858 0.371 -0.361 -0.050
O5 0.295 2.701 -0.158 0.037 -0.066 0.027
C6 0.979 0.406 -0.084 2.758 -3.771 -2.670
O7 1.664 -0.536 -0.732 -3.274 4.491 3.063
C8 0.811 0.411 1.415 0.180 -0.258 -0.329
C9 1.033 -0.970 1.995 -0.007 -0.042 0.030
C10 0.020 -1.947 1.466 0.001 0.017 -0.011
O11 -0.856 -1.688 0.680 -0.023 0.018 -0.004
O12 0.193 -3.176 1.980 0.015 -0.013 0.024
H13 -2.267 -0.425 -2.719 -0.001 0.008 0.005
H14 -0.796 0.437 -3.257 -0.004 -0.007 0.007
H15 -0.678 -0.900 -2.057 0.018 -0.013 0.012
H16 0.716 1.577 -1.861 -0.025 0.010 0.000
H17 -0.380 3.257 -0.579 -0.009 -0.012 -0.011
H18 -0.181 0.793 1.656 0.001 0.010 -0.058
H19 1.525 1.127 1.826 0.012 0.012 -0.020
H20 0.960 -0.960 3.082 -0.002 0.001 0.011
H21 2.020 -1.354 1.743 0.003 0.014 -0.011
H22 -0.490 -3.737 1.591 0.003 0.000 -0.007

## C=C(C)C/C=C\C(=O)O

Energy above the relaxed shape: 0.880 eV

atom x y z Fx Fy Fz
C1 0.628 1.553 2.354 -0.408 -1.968 -3.074
C2 0.471 0.609 1.355 0.041 0.708 3.925
C3 0.098 -0.816 1.780 0.569 0.511 -7.193
C4 0.679 0.942 -0.066 1.653 -0.046 -0.707
C5 -0.612 0.957 -0.787 0.704 -4.125 -2.695
C6 -1.036 -0.042 -1.676 -1.303 3.328 1.648
C7 -0.341 -1.272 -2.040 -1.112 1.060 -0.181
O8 0.691 -1.678 -1.597 0.676 -0.727 0.004
O9 -1.084 -1.868 -3.004 1.278 -1.383 -0.250
H10 0.420 1.344 3.361 -0.081 -0.225 1.103
H11 0.911 2.513 2.033 0.314 1.238 0.066
H12 -0.026 -0.924 2.747 -0.971 -0.297 4.703
H13 -0.815 -1.103 1.136 1.268 0.018 1.289
H14 0.947 -1.472 1.464 -0.767 0.258 0.100
H15 1.133 1.937 -0.181 -0.217 -0.079 0.373
H16 1.452 0.252 -0.489 -1.022 0.262 0.077
H17 -1.196 1.801 -0.657 -1.280 1.387 0.260
H18 -2.044 0.149 -2.147 1.339 -0.500 0.437
H19 -0.545 -2.652 -3.266 -0.681 0.580 0.114

## OC(O)CS

Energy above the relaxed shape: 2.991 eV

atom x y z Fx Fy Fz
O1 -0.563 0.633 -1.408 0.033 -10.167 -7.048
C2 -0.137 -0.370 -0.582 0.717 -3.547 -3.631
O3 1.306 -0.530 -0.889 -3.810 -1.186 16.729
C4 -0.537 -0.291 0.884 -1.373 2.728 -2.449
S5 -0.056 1.226 1.584 2.956 2.215 0.511
H6 -0.620 1.285 -0.934 -0.988 11.620 7.533
H7 -0.568 -1.337 -1.032 0.254 1.249 0.895
H8 1.487 -0.464 -1.668 2.291 1.396 -14.096
H9 -0.028 -0.950 1.429 1.252 -3.460 1.876
H10 -1.642 -0.210 1.066 0.994 -0.988 -0.646
H11 1.384 1.111 1.358 -2.327 0.141 0.325

## S/C=C(\Br)C1CC1

Energy above the relaxed shape: 4.395 eV

atom x y z Fx Fy Fz
S1 0.480 -1.096 -3.159 -0.879 -0.085 -1.401
C2 0.597 -0.590 -1.571 0.246 1.898 4.514
C3 -0.091 0.298 -0.729 -0.075 0.313 -2.865
Br4 -1.672 1.089 -1.478 -0.627 0.126 -1.047
C5 0.023 0.979 0.573 -5.046 -27.135 -2.093
C6 0.619 -0.369 1.532 -1.013 8.768 4.052
C7 -0.823 0.095 1.678 2.633 2.130 -1.374
H8 -0.539 -0.277 -3.509 0.162 -0.188 -0.001
H9 1.460 -1.063 -1.079 -0.218 0.295 -0.210
H10 0.229 1.760 0.706 5.378 19.801 3.512
H11 1.285 0.193 2.306 -0.846 -1.906 -1.328
H12 0.912 -1.223 1.108 0.844 -2.942 -1.675
H13 -1.575 -0.596 1.474 -1.140 -0.781 -1.262
H14 -1.190 0.847 2.352 0.581 -0.294 1.178